Computed bond strengths (gas phase, 298.15 K, ±0.02 eV)

O=Cc1ccc2cc(CO)oc2c1:

bond,radicals formed,bond dissociation enthalpy (eV)
C-H,O=Cc1ccc2[c]c(CO)oc2c1 + [H] (hydrogen atom),5.227
C-H,O=Cc1[c]c2oc(CO)cc2cc1 + [H] (hydrogen atom),5.024
C-H,O=Cc1[c]cc2cc(CO)oc2c1 + [H] (hydrogen atom),4.940
C-H,O=Cc1c[c]c2cc(CO)oc2c1 + [H] (hydrogen atom),4.936
C-C,O=Cc1ccc2c[c]oc2c1 + [CH2]O,4.685
O-H,[O]Cc1cc2ccc(C=O)cc2o1 + [H] (hydrogen atom),4.596
C-C,[CH]=O (formyl radical) + OCc1cc2cc[c]cc2o1,4.337
C-H,O=[C]c1ccc2cc(CO)oc2c1 + [H] (hydrogen atom),3.947
C-H,O=Cc1ccc2cc([CH]O)oc2c1 + [H] (hydrogen atom),3.425
C-O,[CH2]c1cc2ccc(C=O)cc2o1 + [OH] (hydroxyl radical),3.329

O=Cc1ccc2cc(F)oc2c1:

bond,radicals formed,bond dissociation enthalpy (eV)
C-F,O=Cc1ccc2c[c]oc2c1 + [F] (fluorine atom),5.700
C-H,O=Cc1ccc2[c]c(F)oc2c1 + [H] (hydrogen atom),5.307
C-H,O=Cc1[c]c2oc(F)cc2cc1 + [H] (hydrogen atom),5.041
C-H,O=Cc1c[c]c2cc(F)oc2c1 + [H] (hydrogen atom),4.944
C-H,O=Cc1[c]cc2cc(F)oc2c1 + [H] (hydrogen atom),4.941
C-C,[CH]=O (formyl radical) + Fc1cc2cc[c]cc2o1,4.344
C-H,O=[C]c1ccc2cc(F)oc2c1 + [H] (hydrogen atom),3.951

O=[N+]([O-])c1cc2ccc(CO)cc2o1:

bond,radicals formed,bond dissociation enthalpy (eV)
C-H,O=[N+]([O-])c1[c]c2ccc(CO)cc2o1 + [H] (hydrogen atom),5.297
C-H,O=[N+]([O-])c1cc2ccc(CO)[c]c2o1 + [H] (hydrogen atom),5.022
C-H,O=[N+]([O-])c1cc2[c]cc(CO)cc2o1 + [H] (hydrogen atom),4.944
C-H,O=[N+]([O-])c1cc2c[c]c(CO)cc2o1 + [H] (hydrogen atom),4.922
O-H,[O]Cc1ccc2cc([N+](=O)[O-])oc2c1 + [H] (hydrogen atom),4.555
C-C,O=[N+]([O-])c1cc2cc[c]cc2o1 + [CH2]O,4.323
C-H,O=[N+]([O-])c1cc2ccc([CH]O)cc2o1 + [H] (hydrogen atom),3.513
C-O,[CH2]c1ccc2cc([N+](=O)[O-])oc2c1 + [OH] (hydroxyl radical),3.472
C-N,O=[N+][O-] + OCc1ccc2c[c]oc2c1,3.236

O=[N+]([O-])c1cc2ccc(O)cc2o1:

bond,radicals formed,bond dissociation enthalpy (eV)
C-H,O=[N+]([O-])c1[c]c2ccc(O)cc2o1 + [H] (hydrogen atom),5.295
C-H,O=[N+]([O-])c1cc2ccc(O)[c]c2o1 + [H] (hydrogen atom),5.061
C-H,O=[N+]([O-])c1cc2[c]cc(O)cc2o1 + [H] (hydrogen atom),4.954
C-H,O=[N+]([O-])c1cc2c[c]c(O)cc2o1 + [H] (hydrogen atom),4.951
C-O,O=[N+]([O-])c1cc2cc[c]cc2o1 + [OH] (hydroxyl radical),4.847
O-H,[O]c1ccc2cc([N+](=O)[O-])oc2c1 + [H] (hydrogen atom),3.742
C-N,O=[N+][O-] + Oc1ccc2c[c]oc2c1,3.271